A relaxed molecule, calculated positions (Å). Atoms in the order of the SMILES, hydrogens last

CN(/C=C/C1CCC1)CC(=O)O

Bonds of each atom but hydrogen, with their lengths:
C1: N2 1.44, H13 1.09, H14 1.09, H15 1.09
N2: C1 1.44, C3 1.39, C9 1.43
C3: N2 1.39, C4 1.34, H16 1.09
C4: C3 1.34, C5 1.48, H17 1.09
C5: C4 1.48, C6 1.56, C8 1.55, H18 1.09
C6: C5 1.56, C7 1.55, H19 1.09, H20 1.09
C7: C6 1.55, C8 1.54, H21 1.09, H22 1.10
C8: C5 1.55, C7 1.54, H23 1.10, H24 1.09
C9: N2 1.43, C10 1.52, H25 1.10, H26 1.09
C10: C9 1.52, O11 1.20, O12 1.35
O11: C10 1.20
O12: C10 1.35, H27 0.97

atom x y z
C1 1.54 -1.47 1.55
N2 0.35 -1.81 0.81
C3 -0.37 -0.76 0.25
C4 -0.17 0.55 0.44
C5 -1.05 1.59 -0.14
C6 -0.41 2.74 -0.97
C7 -1.47 3.70 -0.37
C8 -1.66 2.68 0.77
C9 0.39 -3.02 0.05
C10 1.33 -2.99 -1.14
O11 2.04 -2.08 -1.46
O12 1.27 -4.16 -1.82
H13 1.97 -2.38 1.96
H14 1.28 -0.82 2.38
H15 2.29 -0.97 0.93
H16 -1.20 -1.09 -0.37
H17 0.67 0.90 1.04
H18 -1.84 1.13 -0.73
H19 -0.36 2.63 -2.05
H20 0.58 2.97 -0.58
H21 -1.16 4.71 -0.12
H22 -2.36 3.74 -1.01
H23 -0.98 2.90 1.60
H24 -2.66 2.51 1.17
H25 0.70 -3.86 0.69
H26 -0.61 -3.26 -0.32
H27 1.89 -4.08 -2.56